Dissociation curves, calculated (gas phase, molecules kept rigid in the shapes that they have in contact, zero with the same shapes far apart, ±0.004 eV)

**[SiH3][C@@H]1C=CC1 and O=c1cc[nH]c(=O)[nH]1, Si···O**

distance (Å)  energy (eV)
2.94          -0.188
3.14          -0.249
3.34          -0.265
3.54          -0.255
3.74          -0.232
4.04          -0.190
4.34          -0.148
4.84          -0.092
5.34          -0.056
6.34          -0.022
7.34          -0.009
9.34          -0.002

**CC=C=CS and Clc1ccccc1, S···C**

distance (Å)  energy (eV)
3.34          -0.107
3.54          -0.180
3.74          -0.197
3.94          -0.188
4.14          -0.166
4.44          -0.129
4.74          -0.096
5.24          -0.057
5.74          -0.034
6.74          -0.013
7.74          -0.006
9.74          -0.001

**C=C[C@@H]1C[C@@H]1C and CNC, C···N**

distance (Å)  energy (eV)
3.20          -0.089
3.40          -0.148
3.60          -0.162
3.80          -0.154
4.00          -0.137
4.30          -0.107
4.60          -0.081
5.10          -0.049
5.60          -0.030
6.60          -0.012
7.60          -0.006
9.60          -0.002

**CSC and [SiH4], S···Si**

distance (Å)  energy (eV)
3.10          -0.062
3.30          -0.115
3.50          -0.127
3.70          -0.120
3.90          -0.104
4.20          -0.078
4.50          -0.056
5.00          -0.031
5.50          -0.017
6.50          -0.006
7.50          -0.003
9.50          -0.001